**Vibrations of O=C(Cc1nnsn1)[C@]12CCCN[C@@H]1CCN2, C10H15N5OS (calculated, gas phase, harmonic)**

Harmonic vibrations (cm^-1): 13, 34, 45, 78, 92, 142, 170, 189, 214, 260, 295, 324, 343, 359, 431, 450, 466, 495, 550, 554, 611, 614, 639, 683, 689, 717, 774, 814, 830, 836, 860, 867, 869, 897, 910, 934, 940, 952, 992, 1017, 1025, 1049, 1068, 1098, 1122, 1137, 1149, 1160, 1179, 1214, 1232, 1240, 1242, 1253, 1284, 1300, 1322, 1330, 1350, 1352, 1360, 1363, 1380, 1384, 1406, 1449, 1451, 1488, 1493, 1501, 1505, 1510, 1517, 1525, 1760, 2972, 3014, 3020, 3041, 3055, 3074, 3076, 3087, 3090, 3098, 3104, 3130, 3146, 3524, 3525
Zero-point energy: 688.5 kJ/mol
Entropy at 298.15 K (vibrations below 60 cm^-1 counted as 60): 511.1 J/(mol K)
Rotational constants (GHz): 0.872, 0.269, 0.239